Computed isomers (isolated molecules, 298.15 K)

C13H9N (±0.6 kcal/mol)

| isomer | relative enthalpy (kcal/mol) |
| --- | --- |
| c1ccc2c(c1)cnc1ccccc12 | 0.0 |
| c1ccc2c(c1)ccc1cnccc12 | 1.1 |
| N#Cc1cccc(-c2ccccc2)c1 | 13.6 |
| N#Cc1ccccc1-c1ccccc1 | 14.4 |
| C(#Cc1cccnc1)c1ccccc1 | 51.0 |
| C#Cc1cccc(-c2ccncc2)c1 | 51.7 |
| C#Cc1ccncc1-c1ccccc1 | 53.4 |
| C#CCC#CCc1ccc(C#N)cc1 | 98.9 |

C9H6N2O2 (±0.6 kcal/mol)

| isomer | relative enthalpy (kcal/mol) |
| --- | --- |
| O=C(O)c1cccc2ncncc12 | 0.0 |
| O=C(O)c1cnc2cnccc2c1 | 1.9 |
| N#CC(=O)c1cccc(/C=N/O)c1 | 62.7 |
| O=[N+]([O-])c1ccc2cccnc2c1 | 71.8 |
| O=[N+]([O-])c1ccc2ccccc2n1 | 72.4 |
| O=[N+]([O-])c1cnc2ccccc2c1 | 72.8 |
| N#Cc1ccccc1/C=C/[N+](=O)[O-] | 92.5 |
| C=Cc1ccc(C#N)c([N+](=O)[O-])c1 | 97.1 |

C5H4 (±0.2 kcal/mol)

| isomer | relative enthalpy (kcal/mol) |
| --- | --- |
| C#CC#CC | 0.0 |
| C#CC=C=C | 5.5 |
| C#CCC#C | 10.0 |
| C#CC1=CC1 | 24.5 |
| C#CC1C=C1 | 26.6 |

C13H11NO3 (±0.3 kcal/mol)

| isomer | relative enthalpy (kcal/mol) |
| --- | --- |
| C#CC/C=C/C(=O)Cc1ccc([N+](=O)[O-])cc1 | 0.0 |
| C#CC/C=C\C(=O)Cc1ccc([N+](=O)[O-])cc1 | 2.2 |

C7H7NO2 (±0.2 kcal/mol)

| isomer | relative enthalpy (kcal/mol) |
| --- | --- |
| O/N=C/c1cccc(O)c1 | 0.0 |
| O/N=C\c1cccc(O)c1 | 2.2 |

C10H17NO2 (±0.2 kcal/mol)

| isomer | relative enthalpy (kcal/mol) |
| --- | --- |
| CN(C)[C@@H]1C(=O)OC[C@H]1C1CCC1 | 0.0 |
| CN(C)[C@@H]1C(=O)OC[C@@H]1C1CCC1 | 2.1 |

C14H16ClN5O3 (±0.3 kcal/mol)

| isomer | relative enthalpy (kcal/mol) |
| --- | --- |
| C=Cc1cc([C@@H](O)c2nn[nH]n2)nc(C(=O)O)c1[C@H](C)CCCl | 0.0 |
| C=Cc1cc([C@@H](O)c2nn[nH]n2)nc(C(=O)O)c1[C@@H](C)CCCl | 1.1 |

C11H9NO2 (±0.2 kcal/mol)

| isomer | relative enthalpy (kcal/mol) |
| --- | --- |
| N#Cc1ccc(/C=C/C(=O)CO)cc1 | 0.0 |
| N#Cc1ccc(/C=C\C(=O)CO)cc1 | 4.8 |